Bond lengths and angles (computed, isolated molecules, atoms numbered as in the SMILES, hydrogens last)

CCOc1cc([N+](=O)[O-])cc(CSc2ncncc2C#N)c1CN:

| bond | length (Å) |
| --- | --- |
| C1-C2 | 1.507 |
| C2-O3 | 1.427 |
| O3-C4 | 1.356 |
| C4:C5 | 1.389 |
| C5:C6 | 1.387 |
| C6-N7 | 1.469 |
| N7=O8 | 1.223 |
| N7-O9 | 1.222 |
| C6:C10 | 1.379 |
| C10:C11 | 1.396 |
| C11-C12 | 1.504 |
| C12-S13 | 1.821 |
| S13-C14 | 1.747 |
| C14:N15 | 1.328 |
| N15:C16 | 1.335 |
| C16:N17 | 1.329 |
| N17:C18 | 1.334 |
| C18:C19 | 1.388 |
| C19-C20 | 1.428 |
| C20#N21 | 1.159 |
| C11:C22 | 1.398 |
| C22-C23 | 1.510 |
| C23-N24 | 1.464 |
| C22:C4 | 1.407 |
| C19:C14 | 1.408 |

| angle | value (degrees) |
| --- | --- |
| C1-C2-O3 | 107.3 |
| C2-O3-C4 | 117.6 |
| O3-C4-C5 | 123.3 |
| O3-C4-C22 | 115.3 |
| C5-C4-C22 | 121.4 |
| C4-C5-C6 | 117.7 |
| C5-C6-N7 | 118.2 |
| C5-C6-C10 | 123.0 |
| N7-C6-C10 | 118.9 |
| C6-N7-O8 | 117.6 |
| C6-N7-O9 | 117.6 |
| O8-N7-O9 | 124.7 |
| C6-C10-C11 | 118.7 |
| C10-C11-C12 | 117.9 |

Cc1nc(C(N)=O)c([N+](=O)[O-])n1C(=O)Oc1nnn[nH]1:

| bond | length (Å) |
| --- | --- |
| C1-C2 | 1.483 |
| C2:N3 | 1.306 |
| N3:C4 | 1.381 |
| C4-C5 | 1.488 |
| C5-N6 | 1.350 |
| C5=O7 | 1.214 |
| C4:C8 | 1.359 |
| C8-N9 | 1.443 |
| N9=O10 | 1.234 |
| N9-O11 | 1.209 |
| C8:N12 | 1.384 |
| N12-C13 | 1.405 |
| C13=O14 | 1.185 |
| C13-O15 | 1.359 |
| O15-C16 | 1.358 |
| C16:N17 | 1.298 |
| N17:N18 | 1.365 |
| N18:N19 | 1.291 |
| N19:N20 | 1.343 |
| N12:C2 | 1.385 |
| N20:C16 | 1.336 |

| angle | value (degrees) |
| --- | --- |
| C1-C2-N3 | 126.0 |
| C1-C2-N12 | 123.3 |
| N3-C2-N12 | 110.6 |
| C2-N3-C4 | 107.2 |
| N3-C4-C5 | 122.2 |
| N3-C4-C8 | 109.2 |
| C5-C4-C8 | 128.4 |
| C4-C5-N6 | 113.1 |
| C4-C5-O7 | 121.7 |
| N6-C5-O7 | 125.3 |
| C4-C8-N9 | 131.5 |
| C4-C8-N12 | 106.7 |
| N9-C8-N12 | 121.0 |
| C8-N9-O10 | 115.6 |

O=C(O)c1cccnc1/C=N/O:

| bond | length (Å) |
| --- | --- |
| O1=C2 | 1.205 |
| C2-O3 | 1.323 |
| C2-C4 | 1.523 |
| C4:C5 | 1.398 |
| C5:C6 | 1.381 |
| C6:C7 | 1.387 |
| C7:N8 | 1.327 |
| N8:C9 | 1.347 |
| C9-C10 | 1.475 |
| C10=N11 | 1.273 |
| N11-O12 | 1.384 |
| C9:C4 | 1.412 |

| angle | value (degrees) |
| --- | --- |
| O1-C2-O3 | 120.5 |
| O1-C2-C4 | 119.0 |
| O3-C2-C4 | 120.5 |
| C2-C4-C5 | 112.6 |
| C2-C4-C9 | 130.9 |
| C5-C4-C9 | 116.5 |
| C4-C5-C6 | 121.1 |
| C5-C6-C7 | 117.9 |
| C6-C7-N8 | 122.8 |
| C7-N8-C9 | 119.5 |
| N8-C9-C10 | 108.4 |
| N8-C9-C4 | 122.2 |
| C10-C9-C4 | 129.4 |
| C9-C10-N11 | 123.9 |